Bond dissociation enthalpies (calculated, isolated molecules, 298.15 K, ±0.5 kcal/mol):

CC#CN=CC=CCC(=O)O

bond,radicals formed,bond dissociation enthalpy (kcal/mol)
C-C,[CH2]C=CC=NC#CC + O=[C]O,70.8
C-H,CC#CN=CC=C[CH]C(=O)O + [H],76.0
C-H,[CH2]C#CN=CC=CCC(=O)O + [H],85.7
C-C,[CH]=CC=NC#CC + [CH2]C(=O)O,98.1
C-H,CC#CN=[C]C=CCC(=O)O + [H],100.4
C-H,CC#CN=C[C]=CCC(=O)O + [H],100.9
C-C,[CH]=NC#CC + [CH]=CCC(=O)O,108.7
C-O,CC#CN=CC=CC[C]=O + [OH],109.3
C-N,[C]#CC + [N]=CC=CCC(=O)O,109.8
C-H,CC#CN=CC=[C]CC(=O)O + [H],109.9
O-H,CC#CN=CC=CCC([O])=O + [H],110.2
C-C,[CH3] + [C]#CN=CC=CCC(=O)O,113.5

CC(=O)C=CC=N

bond,radicals formed,bond dissociation enthalpy (kcal/mol)
C-C,[CH3] + N=CC=C[C]=O,85.3
N-H,CC(=O)C=CC=[N] + [H],91.8
C-C,C[C]=O + [CH]=CC=N,96.3
C-H,[CH2]C(=O)C=CC=N + [H],96.6
C-H,CC(=O)C=C[C]=N + [H],97.7
C-C,[CH]=CC(C)=O + [CH]=N,102.8
C-H,CC(=O)C=[C]C=N + [H],105.5
C-H,CC(=O)[C]=CC=N + [H],111.9

CC(=O)C=CC=NC#N

bond,radicals formed,bond dissociation enthalpy (kcal/mol)
C-C,[CH3] + N#CN=CC=C[C]=O,86.2
C-C,C[C]=O + [CH]=CC=NC#N,95.5
C-H,[CH2]C(=O)C=CC=NC#N + [H],96.6
C-H,CC(=O)C=[C]C=NC#N + [H],102.2
C-H,CC(=O)C=C[C]=NC#N + [H],102.5
C-N,CC(=O)C=CC=[N] + [C]#N,103.5
C-C,[CH]=CC(C)=O + [CH]=NC#N,109.1
C-H,CC(=O)[C]=CC=NC#N + [H],110.5

CC(=O)CC=CC=N

bond,radicals formed,bond dissociation enthalpy (kcal/mol)
C-C,C[C]=O + [CH2]C=CC=N,65.1
C-H,CC(=O)[CH]C=CC=N + [H],78.2
C-C,[CH3] + N=CC=CC[C]=O,84.8
N-H,CC(=O)CC=CC=[N] + [H],91.3
C-C,[CH2]C(C)=O + [CH]=CC=N,96.1
C-H,[CH2]C(=O)CC=CC=N + [H],96.6
C-H,CC(=O)CC=C[C]=N + [H],97.1
C-C,[CH]=CCC(C)=O + [CH]=N,104.0
C-H,CC(=O)CC=[C]C=N + [H],106.7
C-H,CC(=O)C[C]=CC=N + [H],109.6

CC(=O)CC=CC=NC#N

bond,radicals formed,bond dissociation enthalpy (kcal/mol)
C-C,C[C]=O + [CH2]C=CC=NC#N,63.4
C-H,CC(=O)[CH]C=CC=NC#N + [H],77.9
C-C,[CH3] + N#CN=CC=CC[C]=O,85.5
C-H,[CH2]C(=O)CC=CC=NC#N + [H],96.4
C-C,[CH2]C(C)=O + [CH]=CC=NC#N,97.2
C-H,CC(=O)CC=C[C]=NC#N + [H],102.1
C-H,CC(=O)CC=[C]C=NC#N + [H],103.6
C-N,CC(=O)CC=CC=[N] + [C]#N,104.9
C-H,CC(=O)C[C]=CC=NC#N + [H],110.0
C-C,[CH]=CCC(C)=O + [CH]=NC#N,112.1

CC(=O)CC=CC=Nc1ccncc1

bond,radicals formed,bond dissociation enthalpy (kcal/mol)
C-C,C[C]=O + [CH2]C=CC=Nc1ccncc1,64.0
C-H,CC(=O)[CH]C=CC=Nc1ccncc1 + [H],77.6
C-C,[CH3] + O=[C]CC=CC=Nc1ccncc1,85.0
C-N,CC(=O)CC=CC=[N] + [c]1ccncc1,92.8
C-H,[CH2]C(=O)CC=CC=Nc1ccncc1 + [H],96.4
C-C,[CH2]C(C)=O + [CH]=CC=Nc1ccncc1,97.3
C-H,CC(=O)CC=C[C]=Nc1ccncc1 + [H],98.9
C-H,CC(=O)CC=CC=Nc1c[c]ncc1 + [H],107.1
C-C,[CH]=CCC(C)=O + [CH]=Nc1ccncc1,107.3
C-H,CC(=O)C[C]=CC=Nc1ccncc1 + [H],110.2
C-H,CC(=O)CC=[C]C=Nc1ccncc1 + [H],112.4
C-H,CC(=O)CC=CC=Nc1[c]cncc1 + [H],113.6